# Conformers, computed (isolated molecules, atoms numbered as in the SMILES, hydrogens last, from a machine-learned potential, ±0.4 kJ/mol)

## N#CC[C@H](O)/C=C/C1CCC1

{"conformer": "1", "shape": "C2-C3-C4-O5 -174°; C3-C4-O5-H15 -171°; C3-C4-C6-C7 -118°; C6-C7-C8-C9 131°", "energy_above_the_lowest_kj_per_mol": 0.0}
{"conformer": "2", "shape": "C2-C3-C4-O5 68°; C3-C4-O5-H15 -167°; C3-C4-C6-C7 -123°; C6-C7-C8-C9 128°", "energy_above_the_lowest_kj_per_mol": 2.0}
{"conformer": "3", "shape": "C2-C3-C4-O5 -174°; C3-C4-O5-H15 -171°; C3-C4-C6-C7 -116°; C6-C7-C8-C9 136°", "energy_above_the_lowest_kj_per_mol": 3.5}
{"conformer": "4", "shape": "C2-C3-C4-O5 69°; C3-C4-O5-H15 -167°; C3-C4-C6-C7 -122°; C6-C7-C8-C9 -48°", "energy_above_the_lowest_kj_per_mol": 9.3}

## N#CC[C@H](O)/C=C\C1CCC1

{"conformer": "1", "shape": "C2-C3-C4-O5 -172°; C3-C4-O5-H15 -172°; C3-C4-C6-C7 -104°; C6-C7-C8-C9 -136°", "energy_above_the_lowest_kj_per_mol": 0.0}
{"conformer": "2", "shape": "C2-C3-C4-O5 -173°; C3-C4-O5-H15 -172°; C3-C4-C6-C7 -104°; C6-C7-C8-C9 -140°", "energy_above_the_lowest_kj_per_mol": 4.9}
{"conformer": "3", "shape": "C2-C3-C4-O5 68°; C3-C4-O5-H15 -164°; C3-C4-C6-C7 -123°; C6-C7-C8-C9 123°", "energy_above_the_lowest_kj_per_mol": 6.1}
{"conformer": "4", "shape": "C2-C3-C4-O5 67°; C3-C4-O5-H15 -162°; C3-C4-C6-C7 -129°; C6-C7-C8-C9 -130°", "energy_above_the_lowest_kj_per_mol": 6.2}

## O=C(O)[C@H]1CO[C@@H](C(F)(F)F)C1

{"conformer": "1", "shape": "O1-C2-O3-H13 0°; O1-C2-C4-C5 -104°; O6-C7-C8-F9 -61°", "energy_above_the_lowest_kj_per_mol": 0.0}
{"conformer": "2", "shape": "O1-C2-O3-H13 0°; O1-C2-C4-C5 -2°; O6-C7-C8-F9 180°", "energy_above_the_lowest_kj_per_mol": 1.7}
{"conformer": "3", "shape": "O1-C2-O3-H13 -1°; O1-C2-C4-C5 18°; O6-C7-C8-F9 -176°", "energy_above_the_lowest_kj_per_mol": 3.6}
{"conformer": "4", "shape": "O1-C2-O3-H13 -179°; O1-C2-C4-C5 -92°; O6-C7-C8-F9 -62°", "energy_above_the_lowest_kj_per_mol": 23.2}